## Reaction thermochemistry (computed, isolated molecules, 298.15 K, ±3 kJ/mol)

reaction: type, ΔH (kJ/mol)
Clc1cc(Br)no1 + Cl (hydrogen chloride) → Clc1cc(Cl)on1 + Br (hydrogen bromide): exchange of bromine for chlorine, 4.3
Clc1cc(Br)no1 + O[N+](=O)[O-] (nitric acid) → O=[N+]([O-])c1c(Br)noc1Cl + O (water): nitration of the aromatic ring with nitric acid, -76.2
Clc1cc(Cc2ccccc2)on1 + ClCl (chlorine) → Clc1ccc(Cc2cc(Cl)no2)cc1 + Cl (hydrogen chloride): chlorination of the aromatic ring, -121.3
Clc1cc(Cc2ccccc2)on1 + C (methane) → Cc1cc(Cl)no1 + Cc1ccccc1 (toluene): exchange of groups with methane, 9.4
Clc1cc(Cl)on1 + O[N+](=O)[O-] (nitric acid) → O=[N+]([O-])c1c(Cl)noc1Cl + O (water): nitration of the aromatic ring with nitric acid, -75.3
Clc1cc(Cl)on1 + ClCl (chlorine) → Clc1noc(Cl)c1Cl + Cl (hydrogen chloride): chlorination of the aromatic ring, -97.4
FC(F)(F)c1cc(Br)no1 + ClCl (chlorine) → FC(F)(F)c1onc(Br)c1Cl + Cl (hydrogen chloride): chlorination of the aromatic ring, -90.9
FC(F)(F)c1cc(Br)no1 + C (methane) → Cc1cc(Br)no1 + FC(F)F (fluoroform): exchange of groups with methane, -17.9
FC(F)(F)c1cc(S)on1 + O[N+](=O)[O-] (nitric acid) → O=[N+]([O-])c1c(C(F)(F)F)noc1S + O (water): nitration of the aromatic ring with nitric acid, -94.5
Fc1cc(-c2ccccc2)no1 + O[N+](=O)[O-] (nitric acid) → O=[N+]([O-])c1ccc(-c2cc(F)on2)cc1 + O (water): nitration of the aromatic ring with nitric acid, -123.6
Fc1cc(-c2ccccc2)no1 + O[N+](=O)[O-] (nitric acid) → O=[N+]([O-])c1cccc(-c2cc(F)on2)c1 + O (water): nitration of the aromatic ring with nitric acid, -124.6
Fc1cc(-c2ccccc2)on1 + ClCl (chlorine) → Fc1cc(-c2cccc(Cl)c2)on1 + Cl (hydrogen chloride): chlorination of the aromatic ring, -120.1
Fc1cc(-c2ccccc2)on1 + O[N+](=O)[O-] (nitric acid) → O=[N+]([O-])c1ccc(-c2cc(F)no2)cc1 + O (water): nitration of the aromatic ring with nitric acid, -121.6